Calculated geometry and vibrations of c1cc2n[nH]cc2cn1, C6H5N3 (gas phase, Å, at the energy minimum)

Harmonic vibrations (cm^-1): 208, 248, 406, 432, 555, 592, 623, 630, 690, 766, 794, 804, 826, 910, 940, 954, 986, 1028, 1072, 1186, 1206, 1254, 1316, 1347, 1393, 1408, 1481, 1509, 1541, 1575, 1666, 3160, 3191, 3219, 3274, 3662
Zero-point energy: 67.0 kcal/mol
Entropy at 298.15 K (vibrations below 60 cm^-1 counted as 60): 325.4 J/(mol K)
Rotational constants (GHz): 4.115, 1.667, 1.187

14
c1cc2n[nH]cc2cn1
H 1.764 2.210 -0.586
N 0.049 2.181 0.659
N 0.426 -1.984 -0.940
H -2.135 -1.210 1.169
C -1.248 -1.064 0.571
C 0.564 0.308 -0.314
C -0.697 -2.083 -0.155
H 0.030 3.134 0.978
C -0.597 0.188 0.496
C 1.034 -0.828 -1.017
N -0.911 1.348 1.096
H -1.148 -3.065 -0.140
C 0.952 1.638 -0.175
H 1.917 -0.774 -1.642